## Computed tautomers (isolated molecules, 298.15 K, from a machine-learned potential, ±1.4 kJ/mol)

tautomer A	tautomer B	ΔH (A to B) (kJ/mol)	ΔG (A to B) (kJ/mol)	B at equilibrium (%)
Oc1cocc1S	OC1=COCC1=S	8.6	10.3	2
Oc1cocc1S	O=C1COCC1=S	46.8	46.1	<1
Oc1cocc1S	O=C1COC=C1S	-18.3	-19.1	>99
Sc1ccoc1	S=C1C=COC1	16.2	20.3	<1
Sc1cocc1S	S=C1COCC1=S	80.6	82.4	<1
Sc1cocc1S	S=C1COC=C1S	14.4	16.5	<1
C#Cc1cscc1O	C#CC1=CSCC1=O	10.8	8.8	3